Bonds broken and formed, calculated (isolated molecules, 298.15 K, bond dissociation enthalpies in kJ/mol, ±2 kJ/mol):

C#CCC=CC(=O)CS + hydrogen, [H][H] → C=CC(=O)CS + propyne, C#CC; broken C-C in C#CCC=CC(=O)CS 378, H-H in hydrogen, [H][H] 435; formed C-H in C=CC(=O)CS 463, C-H in propyne, C#CC 383; ΔH 813 - 846 = -33 kJ/mol

C=CCC(=O)C=CCF + ammonia, N → NCF + C=CCC(=O)C=C; broken C-C in C=CCC(=O)C=CCF 428, N-H in ammonia, N 449; formed C-N in NCF 401, C-H in C=CCC(=O)C=C 462; ΔH 877 - 863 = 14 kJ/mol

C=CCC=CC(=O)CF + hydrogen fluoride, F → O=C(F)CF + C=CCC=C; broken C-C in C=CCC=CC(=O)CF 410, F-H in hydrogen fluoride, F 570; formed C-F in O=C(F)CF 502, C-H in C=CCC=C 465; ΔH 980 - 967 = 13 kJ/mol

CC=CC(=O)CC(C)=O + ammonia, N → methylamine, CN + C=CC(=O)CC(C)=O; broken C-C in CC=CC(=O)CC(C)=O 430, N-H in ammonia, N 449; formed C-N in methylamine, CN 352, C-H in C=CC(=O)CC(C)=O 464; ΔH 879 - 816 = 63 kJ/mol

CC=CC(=O)CC(N)=O + water, O → CC=CC(=O)O + acetamide, CC(N)=O; broken C-C in CC=CC(=O)CC(N)=O 338, O-H in water, O 496; formed C-O in CC=CC(=O)O 454, C-H in acetamide, CC(N)=O 412; ΔH 834 - 866 = -32 kJ/mol